Computed enthalpies of isomers of C14H19N2PS (gas phase, 298.15 K, ±1.2 kJ/mol)

isomer: ΔH relative to the lowest isomer listed (kJ/mol)
C=Cc1nncc2c1[C@H](P(C)C)[C@@](S)(C=C)CC2: 0
C=Cc1nncc2c1[C@H](P(C)C)[C@](S)(C=C)CC2: 2